A distorted molecule, calculated positions (Å), relaxed positions (Å), forces (kJ/mol/Å, ±0.9) and work on the way back, half of force times distance (kJ/mol). Atoms in the order of the SMILES, hydrogens last

O=C(CS)C(=O)CC(F)(F)F

atom  x (Å)   y (Å)   z (Å)   x0 (Å)  y0 (Å)  z0 (Å)  Fx (kJ/mol/Å)  Fy (kJ/mol/Å)  Fz (kJ/mol/Å)  work (kJ/mol)
O1    -1.729  -0.916  -1.111  -1.749  -0.911  -1.085  85.6           97.9           241.8          2.5
C2    -1.314  -0.550  0.008   -1.314  -0.608  0.000   -73.7          -126.8         -191.2         4.4
C3    -2.087  -0.550  1.269   -2.120  -0.596  1.266   -307.7         -88.6          -88.7          7.2
S4    -2.418  1.141   1.744   -2.422  1.134   1.744   -71.9          51.7           -9.5           0.0
C5    0.134   -0.163  0.193   0.160   -0.193  0.130   216.2          54.5           -75.7          4.4
O6    0.674   -0.137  1.294   0.667   -0.090  1.221   -94.0          -4.1           -163.1         6.2
C7    0.870   0.095   -1.212  0.878   0.011   -1.181  46.7           -471.1         147.8          22.3
C8    2.331   0.436   -1.095  2.309   0.454   -1.027  -163.6         75.3           298.3          12.6
F9    2.828   0.592   -2.272  2.862   0.632   -2.234  127.6          16.4           -105.2         0.5
F10   3.039   -0.455  -0.357  3.048   -0.448  -0.382  -33.7          55.8           -105.6         1.4
F11   2.385   1.627   -0.394  2.406   1.612   -0.374  59.9           -65.6          -78.4          0.3
H12   -1.617  -1.063  2.060   -1.610  -1.112  2.073   72.0           -54.9          74.4           2.1
H13   -3.129  -1.058  1.094   -3.087  -1.049  1.072   187.1          97.8           20.0           4.1
H14   -1.241  1.406   2.269   -1.221  1.331   2.297   54.5           3.7            22.1           0.7
H15   0.346   0.810   -1.755  0.340   0.752   -1.772  -77.0          108.5          -101.0         -2.1
H16   0.852   -0.974  -1.784  0.852   -0.917  -1.752  -28.1          249.5          113.9          8.9

Sum of the work: 75.7 kJ/mol. Energy above the relaxed shape: 78.4 kJ/mol